A relaxed molecule, calculated positions (Å). Atoms in no particular order

20
C9H9FO
H -0.938 -1.474 -0.815
F -1.144 -2.020 3.636
C -0.355 -0.010 2.718
C 0.565 0.628 -2.877
H -0.212 0.383 3.713
H 0.610 -0.273 -3.486
C 0.119 1.015 -0.898
O -0.640 0.672 -2.079
H 0.023 2.083 -0.679
H -1.470 -2.837 1.214
H 0.644 1.510 -3.516
H 2.221 1.431 -1.586
H 1.833 -0.289 -1.329
C 1.438 0.679 -1.622
C -0.763 -1.077 0.174
H 0.308 1.750 1.696
C -0.066 0.741 1.584
C -0.851 -1.289 2.547
C -1.067 -1.839 1.296
C -0.258 0.214 0.309

Bonds of each atom but hydrogen, with their lengths:
F2: C18 1.344
C3: H5 1.079, C17 1.390, C18 1.382
C4: H6 1.088, O8 1.446, H11 1.092, C14 1.530
C7: O8 1.445, H9 1.094, C14 1.542, C20 1.497
O8: C4 1.446, C7 1.445
C14: C4 1.530, C7 1.542, H12 1.086, H13 1.086
C15: H1 1.080, C19 1.390, C20 1.393
C17: C3 1.390, H16 1.082, C20 1.393
C18: F2 1.344, C3 1.382, C19 1.384
C19: H10 1.079, C15 1.390, C18 1.384
C20: C7 1.497, C15 1.393, C17 1.393

Aromatic bonds: C3:C17, C3:C18, C15:C19, C15:C20, C17:C20, C18:C19

SMILES: Fc1ccc([C@H]2CCO2)cc1

Atoms in the order of the SMILES: F2, C18, C19, C15, C20, C7, C14, C4, O8, C17, C3